## Electron affinities of radicals (calculated, isolated molecules, 298.15 K, ±0.5 kcal/mol)

radical: anion, electron affinity (kcal/mol)
CCSc1nonc1[O]: CCSc1nonc1[O-], 73.7
COC(=O)[C](N)C1CC1: COC(=O)[C-](N)C1CC1, 21.8
COC(=O)C([NH])C1CC1: COC(=O)C([NH-])C1CC1, 29.4